# Conformers of OCc1cnc2cc(Sc3cc(C(F)F)ncn3)oc2c1 (calculated, isolated molecules, atoms numbered as in the SMILES, hydrogens last, from a machine-learned potential, ±0.4 kJ/mol)

conformer	shape	relative energy (kJ/mol)
1	H22-O1-C2-C3 -61°; O1-C2-C3-C4 133°; C7-C8-S9-C10 -108°; C8-S9-C10-C11 -175°; C11-C12-C13-F14 -28°	0.0
2	H22-O1-C2-C3 179°; O1-C2-C3-C4 177°; C7-C8-S9-C10 -108°; C8-S9-C10-C11 -176°; C11-C12-C13-F14 -27°	1.9
3	H22-O1-C2-C3 -55°; O1-C2-C3-C4 -62°; C7-C8-S9-C10 -106°; C8-S9-C10-C11 -177°; C11-C12-C13-F14 -43°	2.1
4	H22-O1-C2-C3 171°; O1-C2-C3-C4 -45°; C7-C8-S9-C10 -104°; C8-S9-C10-C11 -177°; C11-C12-C13-F14 -55°	6.4